Calculated binding of pairs of molecules (gas phase, best geometry found, against the relaxed molecules far apart, machine-learned potential, ±0.4 kJ/mol)

{"pair": "C#C[C@@H](C)Br with hydrogen chloride (Cl)", "binding_energy_kj_per_mol": 15, "closest_contact": "C···H 2.36 Å"}